## Computed conformers (isolated molecules, atoms numbered as in the SMILES, hydrogens last, ±0.1 kcal/mol)

### C=C[C@@H](C[C@@H](C=C)[C@@H]1CO1)c1ccc(Cl)cc1

| conformer | shape | ΔE (kcal/mol) |
| --- | --- | --- |
| 1 | C1-C2-C3-C4 -4°; C2-C3-C4-C5 -177°; C3-C4-C5-C6 64°; C4-C5-C6-C7 -123°; C4-C5-C8-C9 139° | 0.00 |
| 2 | C1-C2-C3-C4 110°; C2-C3-C4-C5 -68°; C3-C4-C5-C6 172°; C4-C5-C6-C7 -120°; C4-C5-C8-C9 151° | 0.94 |
| 3 | C1-C2-C3-C4 111°; C2-C3-C4-C5 -68°; C3-C4-C5-C6 172°; C4-C5-C6-C7 7°; C4-C5-C8-C9 151° | 1.13 |
| 4 | C1-C2-C3-C4 115°; C2-C3-C4-C5 -178°; C3-C4-C5-C6 57°; C4-C5-C6-C7 -123°; C4-C5-C8-C9 17° | 1.33 |
| 5 | C1-C2-C3-C4 -8°; C2-C3-C4-C5 -72°; C3-C4-C5-C6 160°; C4-C5-C6-C7 -121°; C4-C5-C8-C9 145° | 1.54 |

### C=C[C@H](C[C@@H](C=C)[C@H]1CO1)c1cccs1

| conformer | shape | ΔE (kcal/mol) |
| --- | --- | --- |
| 1 | C1-C2-C3-C4 122°; C2-C3-C4-C5 172°; C3-C4-C5-C6 176°; C4-C5-C6-C7 0°; C4-C5-C8-C9 99° | 0.00 |
| 2 | C1-C2-C3-C4 -119°; C2-C3-C4-C5 65°; C3-C4-C5-C6 71°; C4-C5-C6-C7 -120°; C4-C5-C8-C9 -26° | 0.22 |
| 3 | C1-C2-C3-C4 -117°; C2-C3-C4-C5 64°; C3-C4-C5-C6 64°; C4-C5-C6-C7 -123°; C4-C5-C8-C9 91° | 0.25 |
| 4 | C1-C2-C3-C4 0°; C2-C3-C4-C5 -179°; C3-C4-C5-C6 178°; C4-C5-C6-C7 -112°; C4-C5-C8-C9 -138° | 0.32 |
| 5 | C1-C2-C3-C4 -114°; C2-C3-C4-C5 -179°; C3-C4-C5-C6 177°; C4-C5-C6-C7 -113°; C4-C5-C8-C9 -139° | 0.58 |

### C=C[C@@H](C[C@@H](C=C)[C@H]1CO1)c1cccs1

| conformer | shape | ΔE (kcal/mol) |
| --- | --- | --- |
| 1 | C1-C2-C3-C4 117°; C2-C3-C4-C5 -174°; C3-C4-C5-C6 65°; C4-C5-C6-C7 -115°; C4-C5-C8-C9 -145° | 0.00 |
| 2 | C1-C2-C3-C4 116°; C2-C3-C4-C5 -176°; C3-C4-C5-C6 70°; C4-C5-C6-C7 -118°; C4-C5-C8-C9 -26° | 0.30 |
| 3 | C1-C2-C3-C4 -3°; C2-C3-C4-C5 -176°; C3-C4-C5-C6 66°; C4-C5-C6-C7 -123°; C4-C5-C8-C9 91° | 0.57 |
| 4 | C1-C2-C3-C4 0°; C2-C3-C4-C5 -180°; C3-C4-C5-C6 62°; C4-C5-C6-C7 32°; C4-C5-C8-C9 -137° | 1.25 |
| 5 | C1-C2-C3-C4 -132°; C2-C3-C4-C5 -174°; C3-C4-C5-C6 63°; C4-C5-C6-C7 31°; C4-C5-C8-C9 -136° | 1.26 |

### C=C[C@H](C[C@@H](C=C)N(C)C)C(=O)OC

| conformer | shape | ΔE (kcal/mol) |
| --- | --- | --- |
| 1 | C1-C2-C3-C4 -119°; C2-C3-C4-C5 -173°; C3-C4-C5-C6 -170°; C4-C5-C6-C7 -122°; C4-C5-N8-C9 166° | 0.00 |
| 2 | C1-C2-C3-C4 -102°; C2-C3-C4-C5 -52°; C3-C4-C5-C6 178°; C4-C5-C6-C7 1°; C4-C5-N8-C9 154° | 1.05 |
| 3 | C1-C2-C3-C4 -120°; C2-C3-C4-C5 -178°; C3-C4-C5-C6 180°; C4-C5-C6-C7 -125°; C4-C5-N8-C9 163° | 1.19 |
| 4 | C1-C2-C3-C4 -122°; C2-C3-C4-C5 65°; C3-C4-C5-C6 57°; C4-C5-C6-C7 -116°; C4-C5-N8-C9 57° | 1.20 |
| 5 | C1-C2-C3-C4 4°; C2-C3-C4-C5 176°; C3-C4-C5-C6 -179°; C4-C5-C6-C7 -126°; C4-C5-N8-C9 164° | 1.78 |

### C=C[C@H](C[C@@H](C=C)N(C)C)C(C)=O

| conformer | shape | ΔE (kcal/mol) |
| --- | --- | --- |
| 1 | C1-C2-C3-C4 -119°; C2-C3-C4-C5 166°; C3-C4-C5-C6 -65°; C4-C5-C6-C7 -105°; C4-C5-N8-C9 -170° | 0.00 |
| 2 | C1-C2-C3-C4 -123°; C2-C3-C4-C5 -172°; C3-C4-C5-C6 -170°; C4-C5-C6-C7 -3°; C4-C5-N8-C9 162° | 0.34 |
| 3 | C1-C2-C3-C4 -125°; C2-C3-C4-C5 162°; C3-C4-C5-C6 61°; C4-C5-C6-C7 -124°; C4-C5-N8-C9 164° | 0.88 |
| 4 | C1-C2-C3-C4 -129°; C2-C3-C4-C5 63°; C3-C4-C5-C6 57°; C4-C5-C6-C7 -114°; C4-C5-N8-C9 55° | 1.02 |
| 5 | C1-C2-C3-C4 104°; C2-C3-C4-C5 180°; C3-C4-C5-C6 -173°; C4-C5-C6-C7 -1°; C4-C5-N8-C9 -71° | 1.38 |

### C=C[C@@H](C[C@@H](C=C)C(C)=O)N(C)C

| conformer | shape | ΔE (kcal/mol) |
| --- | --- | --- |
| 1 | C1-C2-C3-C4 -3°; C2-C3-C4-C5 -178°; C3-C4-C5-C6 164°; C4-C5-C6-C7 -123°; C4-C5-C8-C9 137° | 0.00 |
| 2 | C1-C2-C3-C4 115°; C2-C3-C4-C5 -50°; C3-C4-C5-C6 -179°; C4-C5-C6-C7 -123°; C4-C5-C8-C9 151° | 1.05 |
| 3 | C1-C2-C3-C4 131°; C2-C3-C4-C5 -162°; C3-C4-C5-C6 -174°; C4-C5-C6-C7 -125°; C4-C5-C8-C9 -73° | 1.64 |
| 4 | C1-C2-C3-C4 107°; C2-C3-C4-C5 71°; C3-C4-C5-C6 158°; C4-C5-C6-C7 -123°; C4-C5-C8-C9 144° | 2.07 |
| 5 | C1-C2-C3-C4 114°; C2-C3-C4-C5 -72°; C3-C4-C5-C6 179°; C4-C5-C6-C7 -129°; C4-C5-C8-C9 -55° | 2.66 |